## Calculated electron affinities of radicals (isolated molecules, 298.15 K, from a machine-learned potential, ±1.9 kJ/mol)

radical: anion; electron affinity (kJ/mol)
- CSC=C=C[O]: CSC=C=C[O-]; 218.9
- C[Si](C)(C)C=C=CC([O])=O: C[Si](C)(C)C=C=CC(=O)[O-]; 340.2